# Computed bonds broken and formed (isolated molecules, 298.15 K, bond dissociation enthalpies in kJ/mol, from a machine-learned potential, ±2 kJ/mol)

CC(=O)OC=CC(C=O)C1CO1 + O (water) → CC(=O)OC=CC(O)C1CO1 + C=O (formaldehyde)
Broken: C-C in CC(=O)OC=CC(C=O)C1CO1 278, O-H in O (water) 496
Formed: C-O in CC(=O)OC=CC(O)C1CO1 337, C-H in C=O (formaldehyde) 368
ΔH = 774 - 705 = 69 kJ/mol

NCCNC(=O)C(N)O + CCl (chloromethane) → CN (methylamine) + NC(O)C(=O)NCCCl
Broken: N-C in NCCNC(=O)C(N)O 366, C-Cl in CCl (chloromethane) 350
Formed: N-C in CN (methylamine) 352, C-Cl in NC(O)C(=O)NCCCl 360
ΔH = 716 - 712 = 4 kJ/mol